Computed conformers (gas phase, atoms numbered as in the SMILES, hydrogens last, ±0.004 eV)

C[Si](C)(C)[C@@]12CCCC[C@@H]1C[C@H](Cn1cccn1)CC2

{"conformer": "1", "shape": "C1-Si2-C5-C6 160°; C11-C12-C13-N14 -70°; C12-C13-N14-C15 88°", "relative_energy_ev": 0.000}
{"conformer": "2", "shape": "C1-Si2-C5-C6 158°; C11-C12-C13-N14 53°; C12-C13-N14-C15 -110°", "relative_energy_ev": 0.005}
{"conformer": "3", "shape": "C1-Si2-C5-C6 -81°; C11-C12-C13-N14 172°; C12-C13-N14-C15 112°", "relative_energy_ev": 0.006}
{"conformer": "4", "shape": "C1-Si2-C5-C6 39°; C11-C12-C13-N14 52°; C12-C13-N14-C15 72°", "relative_energy_ev": 0.019}

C[Si](C)(C)[C@@]12CCCC[C@H]1C[C@@H](Cn1cccn1)CC2

{"conformer": "1", "shape": "C1-Si2-C5-C6 -155°; C11-C12-C13-N14 60°; C12-C13-N14-C15 -95°; Si2 on C5 axial; C20 on C5 equatorial; C11 on C10 equatorial; Si2 on C5 axial; C6 on C5 equatorial; C9 on C10 equatorial; C13 on C12 equatorial", "relative_energy_ev": 0.000}
{"conformer": "2", "shape": "C1-Si2-C5-C6 82°; C11-C12-C13-N14 65°; C12-C13-N14-C15 91°; Si2 on C5 axial; C20 on C5 equatorial; C11 on C10 equatorial; Si2 on C5 axial; C6 on C5 equatorial; C9 on C10 equatorial; C13 on C12 equatorial", "relative_energy_ev": 0.007}
{"conformer": "3", "shape": "C1-Si2-C5-C6 33°; C11-C12-C13-N14 -60°; C12-C13-N14-C15 108°; Si2 on C5 axial; C20 on C5 equatorial; C11 on C10 equatorial; Si2 on C5 axial; C6 on C5 equatorial; C9 on C10 equatorial; C13 on C12 equatorial", "relative_energy_ev": 0.020}
{"conformer": "4", "shape": "C1-Si2-C5-C6 -33°; C11-C12-C13-N14 -57°; C12-C13-N14-C15 113°; Si2 on C5 axial; C20 on C5 equatorial; C11 on C10 equatorial; Si2 on C5 axial; C6 on C5 equatorial; C9 on C10 equatorial; C13 on C12 equatorial", "relative_energy_ev": 0.021}
{"conformer": "5", "shape": "C1-Si2-C5-C6 -33°; C11-C12-C13-N14 -178°; C12-C13-N14-C15 -110°; Si2 on C5 axial; C20 on C5 equatorial; C11 on C10 equatorial; Si2 on C5 axial; C6 on C5 equatorial; C9 on C10 equatorial; C13 on C12 equatorial", "relative_energy_ev": 0.022}

C[Si](C)(C)[C@]12CCCC[C@@H]1CCCC2

{"conformer": "1", "shape": "C1-Si2-C5-C6 34°; Si2 on C5 axial; C14 on C5 equatorial; C11 on C10 equatorial; Si2 on C5 axial; C6 on C5 equatorial; C9 on C10 equatorial", "relative_energy_ev": 0.000}
{"conformer": "2", "shape": "C1-Si2-C5-C6 -159°", "relative_energy_ev": 0.207}

C[Si](C)(C)[C@@]12CCCCC[C@@H]1CCCC2

{"conformer": "1", "shape": "C1-Si2-C5-C6 74°; Si2 on C5 axial; C6 on C5 equatorial; C10 on C11 axial", "relative_energy_ev": 0.000}
{"conformer": "2", "shape": "C1-Si2-C5-C6 178°; Si2 on C5 equatorial; C6 on C5 axial; C10 on C11 equatorial", "relative_energy_ev": 0.104}
{"conformer": "3", "shape": "C1-Si2-C5-C6 -162°; Si2 on C5 axial; C6 on C5 equatorial; C10 on C11 axial", "relative_energy_ev": 0.104}
{"conformer": "4", "shape": "C1-Si2-C5-C6 151°; Si2 on C5 axial; C6 on C5 equatorial; C10 on C11 axial", "relative_energy_ev": 0.118}
{"conformer": "5", "shape": "C1-Si2-C5-C6 -78°; Si2 on C5 axial; C6 on C5 equatorial; C10 on C11 axial", "relative_energy_ev": 0.126}

C[Si](C)(C)[C@@]12CCCCC[C@@H]1CSC2

{"conformer": "1", "shape": "C1-Si2-C5-C6 168°", "relative_energy_ev": 0.000}
{"conformer": "2", "shape": "C1-Si2-C5-C6 -70°", "relative_energy_ev": 0.033}
{"conformer": "3", "shape": "C1-Si2-C5-C6 -50°", "relative_energy_ev": 0.066}
{"conformer": "4", "shape": "C1-Si2-C5-C6 -73°", "relative_energy_ev": 0.088}
{"conformer": "5", "shape": "C1-Si2-C5-C6 -87°", "relative_energy_ev": 0.093}

C[Si](C)(C)[C@@]12CCCCC[C@H]1CSC2

{"conformer": "1", "shape": "C1-Si2-C5-C6 -33°", "relative_energy_ev": 0.000}
{"conformer": "2", "shape": "C1-Si2-C5-C6 42°", "relative_energy_ev": 0.036}